**Conformers, computed (isolated molecules, atoms numbered as in the SMILES, hydrogens last, ±0.1 kcal/mol)**

**C1CCC[C@@H]2CCOCC[C@@H]2CC1**

conformer	shape	energy above the lowest (kcal/mol)
1	differs in other angles	0.00
2	differs in other angles	0.62
3	differs in other angles	1.62
4	differs in other angles	2.25

**C[S@](=O)[C@H]1CC[C@H]1CC(=O)O**

conformer	shape	energy above the lowest (kcal/mol)
1	C1-S2-C4-C5 75°; C6-C7-C8-C9 173°; C7-C8-C9-O10 1°; C8-C9-O11-H23 179°	0.00
2	C1-S2-C4-C5 60°; C6-C7-C8-C9 -177°; C7-C8-C9-O10 75°; C8-C9-O11-H23 10°; hydrogen bond O11-H···O3 1.79 Å	0.67
3	C1-S2-C4-C5 73°; C6-C7-C8-C9 -72°; C7-C8-C9-O10 -3°; C8-C9-O11-H23 180°	1.12
4	C1-S2-C4-C5 72°; C6-C7-C8-C9 -74°; C7-C8-C9-O10 -4°; C8-C9-O11-H23 179°	1.24
5	C1-S2-C4-C5 75°; C6-C7-C8-C9 180°; C7-C8-C9-O10 163°; C8-C9-O11-H23 -179°	2.01

**C[S@](=O)[C@H]1CC[C@@H]1CC(=O)O**

conformer	shape	energy above the lowest (kcal/mol)
1	C1-S2-C4-C5 65°; C6-C7-C8-C9 -54°; C7-C8-C9-O10 -7°; C8-C9-O11-H23 179°	0.00
2	C1-S2-C4-C5 65°; C6-C7-C8-C9 -55°; C7-C8-C9-O10 83°; C8-C9-O11-H23 179°	0.96
3	C1-S2-C4-C5 66°; C6-C7-C8-C9 64°; C7-C8-C9-O10 -105°; C8-C9-O11-H23 -178°	1.08
4	C1-S2-C4-C5 68°; C6-C7-C8-C9 -172°; C7-C8-C9-O10 -99°; C8-C9-O11-H23 -176°	1.08
5	C1-S2-C4-C5 -54°; C6-C7-C8-C9 -71°; C7-C8-C9-O10 96°; C8-C9-O11-H23 7°; hydrogen bond O11-H···O3 1.82 Å	1.48